Electron affinities of radicals (computed, isolated molecules, 298.15 K, ±2 kJ/mol)

| radical | anion | electron affinity (kJ/mol) |
| --- | --- | --- |
| CC#CCC(C[NH])=NC | CC#CCC(C[NH-])=NC | 112.8 |